# Enthalpies of isomers, calculated (gas phase, 298.15 K)

## C12H21N (±1 kJ/mol)

{"isomer": "C1CC[C@H]2N[C@H]3CCCC[C@H]3[C@@H]2C1", "relative_enthalpy_kj_per_mol": 0}
{"isomer": "C1CC[C@H]2N[C@@H]3CCCC[C@@H]3[C@H]2C1", "relative_enthalpy_kj_per_mol": 8}
{"isomer": "C1CC[C@H]2N[C@@H]3CCCC[C@H]3[C@@H]2C1", "relative_enthalpy_kj_per_mol": 25}
{"isomer": "C1CC[C@H]2N[C@H]3CCCC[C@@H]3[C@@H]2C1", "relative_enthalpy_kj_per_mol": 24}

## C7H13NSi (±0.8 kJ/mol)

{"isomer": "C[Si](C)(C)C/C=C/C#N", "relative_enthalpy_kj_per_mol": 5}
{"isomer": "C[Si](C)(C)C/C=C\\C#N", "relative_enthalpy_kj_per_mol": 0}

## C6H8BBrO2 (±1.9 kJ/mol)

{"isomer": "OB(O)/C=C/C=C/C=C\\Br", "relative_enthalpy_kj_per_mol": 69}
{"isomer": "OB(O)[C@@H]1C=C[C@H](Br)C=C1", "relative_enthalpy_kj_per_mol": 0}

## C8H13O2P (±0.9 kJ/mol)

{"isomer": "CP(C)[C@@H]1[C@H]2[C@H](CC(=O)O)[C@H]21", "relative_enthalpy_kj_per_mol": 0}
{"isomer": "CP(C)[C@H]1[C@H]2[C@@H](CC(=O)O)[C@H]21", "relative_enthalpy_kj_per_mol": 14}

## C7H6F3NO (±0.9 kJ/mol)

{"isomer": "FC(F)(F)[C@H]1N[C@@H]1c1ccco1", "relative_enthalpy_kj_per_mol": 0}
{"isomer": "FC(F)(F)[C@H]1N[C@H]1c1ccco1", "relative_enthalpy_kj_per_mol": 14}

## C8H12F2O (±0.9 kJ/mol)

{"isomer": "C=C[C@H](C)OC/C=C/C(F)F", "relative_enthalpy_kj_per_mol": 0}
{"isomer": "C=C[C@H](C)OC/C=C\\C(F)F", "relative_enthalpy_kj_per_mol": 6}